Conformers of O=C[C@H]1N[C@@H]1c1cccs1, calculated (isolated molecules, atoms numbered as in the SMILES, hydrogens last, machine-learned potential, ±0.1 kcal/mol)

{"conformer": "1", "shape": "O1-C2-C3-N4 -15°; N4-C5-C6-C7 172°", "relative_energy_kcal_per_mol": 0.00}
{"conformer": "2", "shape": "O1-C2-C3-N4 -15°; N4-C5-C6-C7 -1°", "relative_energy_kcal_per_mol": 0.38}
{"conformer": "3", "shape": "O1-C2-C3-N4 154°; N4-C5-C6-C7 54°", "relative_energy_kcal_per_mol": 3.38}